Enthalpies of homolysis (calculated, isolated molecules, 298.15 K, ±0.02 eV)

O=C(O)CCCCCC1CC1:

bond: radicals formed, enthalpy of homolysis (eV)
- C-O: O=[C]CCCCCC1CC1 + [OH], 4.737
- C-C: O=[C]O + [CH2]CCCCC1CC1, 4.036
- C-C: [CH2]C(=O)O + [CH2]CCCC1CC1, 3.727
- C-C: [CH2]CC(=O)O + [CH2]CCC1CC1, 3.863
- C-C: [CH2]CCC(=O)O + [CH2]CC1CC1, 3.858
- C-C: [CH2]CCCC(=O)O + [CH2]C1CC1, 3.732
- C-C: [CH2]CCCCC(=O)O + [CH]1CC1, 4.254
- O-H: [O]C(=O)CCCCCC1CC1 + [H], 4.752
- C-H: O=C(O)[CH]CCCCC1CC1 + [H], 4.075
- C-H: O=C(O)C[CH]CCCC1CC1 + [H], 4.317
- C-H: O=C(O)CC[CH]CCC1CC1 + [H], 4.289
- C-H: O=C(O)CCC[CH]CC1CC1 + [H], 4.292
- C-H: O=C(O)CCCC[CH]C1CC1 + [H], 4.194
- C-H: O=C(O)CCCCC[C]1CC1 + [H], 4.588
- C-H: O=C(O)CCCCCC1[CH]C1 + [H], 4.708

O=C(O)CCCCCF:

- C-O: O=[C]CCCCCF + [OH], 4.704
- C-C: O=[C]O + [CH2]CCCCF, 4.002
- C-C: [CH2]C(=O)O + [CH2]CCCF, 3.692
- C-C: [CH2]CC(=O)O + [CH2]CCF, 3.838
- C-C: [CH2]CCC(=O)O + [CH2]CF, 3.873
- C-C: [CH2]CCCC(=O)O + [CH2]F, 3.944
- C-F: [CH2]CCCCC(=O)O + [F], 4.868
- O-H: [O]C(=O)CCCCCF + [H], 4.708
- C-H: O=C(O)[CH]CCCCF + [H], 4.059
- C-H: O=C(O)C[CH]CCCF + [H], 4.263
- C-H: O=C(O)CC[CH]CCF + [H], 4.275
- C-H: O=C(O)CCC[CH]CF + [H], 4.291
- C-H: O=C(O)CCCC[CH]F + [H], 4.303

O=CCCCCCC=O:

- C-C: [CH]=O + [CH2]CCCCC=O, 3.651
- C-C: [CH2]C=O + [CH2]CCCC=O, 3.605
- C-C: [CH2]CC=O + [CH2]CCC=O, 3.871
- C-H: O=[C]CCCCCC=O + [H], 3.881
- C-H: O=C[CH]CCCCC=O + [H], 3.929
- C-H: O=CC[CH]CCCC=O + [H], 4.324
- C-H: O=CCC[CH]CCC=O + [H], 4.324

O=CCCCCCCc1ccccc1:

- C-C: [CH]=O + [CH2]CCCCCc1ccccc1, 3.635
- C-C: [CH2]C=O + [CH2]CCCCc1ccccc1, 3.589
- C-C: [CH2]CC=O + [CH2]CCCc1ccccc1, 3.852
- C-C: [CH2]CCC=O + [CH2]CCc1ccccc1, 3.867
- C-C: [CH2]CCCC=O + [CH2]Cc1ccccc1, 3.895
- C-C: [CH2]CCCCC=O + [CH2]c1ccccc1, 3.360
- C-C: [CH2]CCCCCC=O + [c]1ccccc1, 4.461
- C-H: O=[C]CCCCCCc1ccccc1 + [H], 3.865
- C-H: O=C[CH]CCCCCc1ccccc1 + [H], 3.923
- C-H: O=CC[CH]CCCCc1ccccc1 + [H], 4.250
- C-H: O=CCC[CH]CCCc1ccccc1 + [H], 4.279
- C-H: O=CCCC[CH]CCc1ccccc1 + [H], 4.172
- C-H: O=CCCCC[CH]Cc1ccccc1 + [H], 4.272
- C-H: O=CCCCCC[CH]c1ccccc1 + [H], 3.810
- C-H: O=CCCCCCCc1[c]cccc1 + [H], 4.873
- C-H: O=CCCCCCCc1c[c]ccc1 + [H], 4.873
- C-H: O=CCCCCCCc1cc[c]cc1 + [H], 4.894

O=CCCCCCCl:

- C-C: [CH]=O + [CH2]CCCCCl, 3.643
- C-C: [CH2]C=O + [CH2]CCCCl, 3.589
- C-C: [CH2]CC=O + [CH2]CCCl, 3.880
- C-C: [CH2]CCC=O + [CH2]CCl, 3.872
- C-C: [CH2]CCCC=O + [CH2]Cl, 3.860
- C-Cl: [CH2]CCCCC=O + [Cl], 3.704
- C-H: O=[C]CCCCCCl + [H], 3.876
- C-H: O=C[CH]CCCCCl + [H], 3.944
- C-H: O=CC[CH]CCCCl + [H], 4.303
- C-H: O=CCC[CH]CCCl + [H], 4.298
- C-H: O=CCCC[CH]CCl + [H], 4.265
- C-H: O=CCCCC[CH]Cl + [H], 4.235

O=CCCCCCS:

- C-C: [CH]=O + [CH2]CCCCS, 3.619
- C-C: [CH2]C=O + [CH2]CCCS, 3.568
- C-C: [CH2]CC=O + [CH2]CCS, 3.837
- C-C: [CH2]CCC=O + [CH2]CS, 3.812
- C-C: [CH2]CCCC=O + [CH2]S, 3.600
- C-S: [CH2]CCCCC=O + [SH], 3.230
- C-H: O=[C]CCCCCS + [H], 3.843
- C-H: O=C[CH]CCCCS + [H], 3.911
- C-H: O=CC[CH]CCCS + [H], 4.285
- C-H: O=CCC[CH]CCS + [H], 4.275
- C-H: O=CCCC[CH]CS + [H], 4.238
- C-H: O=CCCCC[CH]S + [H], 4.053
- S-H: O=CCCCCC[S] + [H], 3.750

O=[N+]([O-])CCCCCBr:

- C-C: [CH2][N+](=O)[O-] + [CH2]CCCBr, 3.933
- C-C: [CH2]C[N+](=O)[O-] + [CH2]CCBr, 3.948
- C-C: [CH2]CC[N+](=O)[O-] + [CH2]CBr, 3.802
- C-C: [CH2]CCC[N+](=O)[O-] + [CH2]Br, 3.895
- C-Br: [CH2]CCCC[N+](=O)[O-] + [Br], 3.110
- C-H: O=[N+]([O-])[CH]CCCCBr + [H], 4.188
- C-H: O=[N+]([O-])C[CH]CCCBr + [H], 4.339
- C-H: O=[N+]([O-])CC[CH]CCBr + [H], 4.314
- C-H: O=[N+]([O-])CCC[CH]CBr + [H], 4.164
- C-H: O=[N+]([O-])CCCC[CH]Br + [H], 4.289
- C-N: O=[N+][O-] + [CH2]CCCCBr, 2.704

OCCCCCCC(F)(F)F:

- C-O: [OH] + [CH2]CCCCCC(F)(F)F, 4.083
- C-C: [CH2]O + [CH2]CCCCC(F)(F)F, 3.745
- C-C: [CH2]CO + [CH2]CCCC(F)(F)F, 3.871
- C-C: [CH2]CCO + [CH2]CCC(F)(F)F, 3.878
- C-C: [CH2]CCCO + [CH2]CC(F)(F)F, 3.916
- C-C: [CH2]CCCCO + [CH2]C(F)(F)F, 4.044
- C-C: [CH2]CCCCCO + F[C](F)F, 4.424
- C-F: OCCCCCC[C](F)F + [F], 5.547
- O-H: [O]CCCCCCC(F)(F)F + [H], 4.544
- C-H: O[CH]CCCCCC(F)(F)F + [H], 4.121
- C-H: OC[CH]CCCCC(F)(F)F + [H], 4.326
- C-H: OCC[CH]CCCC(F)(F)F + [H], 4.302
- C-H: OCCC[CH]CCC(F)(F)F + [H], 4.301
- C-H: OCCCC[CH]CC(F)(F)F + [H], 4.333
- C-H: OCCCCC[CH]C(F)(F)F + [H], 4.423